Tautomeric equilibria, computed (isolated molecules, 298.15 K, from a machine-learned potential, ±2 kJ/mol)

tautomer A: tautomer B | ΔH (A to B) (kJ/mol) | ΔG (A to B) (kJ/mol)
CC(O)=Nc1ccc(F)c(Br)c1: CC(=O)Nc1ccc(F)c(Br)c1 | -39.5 | -41.8
C=C(O)Nc1ccc(F)c(Br)c1: CC(=O)Nc1ccc(F)c(Br)c1 | -100.8 | -103.2